## Acidities of CN(C)C1CC(=O)N(C#N)C1 (calculated, gas phase, 298.15 K, ±2 kJ/mol)

ion formed: atom; deprotonation enthalpy (kJ/mol)
CN(C)C1[CH-]C(=O)N(C#N)C1: C; 1466